Calculated electron affinities of radicals (gas phase, 298.15 K, from a machine-learned potential, ±2 kJ/mol)

radical	anion	electron affinity (kJ/mol)
[CH2]S(=O)(=O)c1cccc(N)c1N	[CH2-]S(=O)(=O)c1cccc(N)c1N	228
CS(=O)(=O)c1cccc([NH])c1N	CS(=O)(=O)c1cccc([NH-])c1N	200
CS(=O)(=O)c1cccc(N)c1[NH]	CS(=O)(=O)c1cccc(N)c1[NH-]	220
[CH2]C(=O)Nc1cnn[nH]1	[CH2-]C(=O)Nc1cnn[nH]1	242
CC(=O)[N]c1cnn[nH]1	CC(=O)[N-]c1cnn[nH]1	309
CC(=O)NC1=CN=N[N]1	CC(=O)Nc1cnn[n-]1	316
COC(=O)[C](C)CC#N	COC(=O)[C-](C)CC#N	194
COC(=O)C(C)[CH]C#N	COC(=O)C(C)[CH-]C#N	165
CCC[N]C(=O)NCO	CCC[N-]C(=O)NCO	264
CCCNC(=O)[N]CO	CCCNC(=O)[N-]CO	264
CCCNC(=O)NC[O]	CCCNC(=O)NC[O-]	279
[CH2]S(=O)(=O)COC(=O)C(N)C1CC1	[CH2-]S(=O)(=O)COC(=O)C(N)C1CC1	252
CS(=O)(=O)[CH]OC(=O)C(N)C1CC1	CS(=O)(=O)[CH-]OC(=O)C(N)C1CC1	227
CS(=O)(=O)COC(=O)[C](N)C1CC1	CS(=O)(=O)COC(=O)[C-](N)C1CC1	167
CS(=O)(=O)COC(=O)C([NH])C1CC1	CS(=O)(=O)COC(=O)C([NH-])C1CC1	207
[NH]C(=O)c1cc(CO)on1	[NH-]C(=O)c1cc(CO)on1	323
NC(=O)c1cc(C[O])on1	NC(=O)c1cc(C[O-])on1	254